Computed conformers (isolated molecules, atoms numbered as in the SMILES, hydrogens last, ±0.1 kcal/mol):

C=CCN(C)/C=C\Br

conformer: shape, energy above the lowest (kcal/mol)
1: C1-C2-C3-N4 -116°; C2-C3-N4-C5 72°; C3-N4-C6-C7 -15°, 0.00
2: C1-C2-C3-N4 8°; C2-C3-N4-C5 77°; C3-N4-C6-C7 155°, 0.27
3: C1-C2-C3-N4 120°; C2-C3-N4-C5 -67°; C3-N4-C6-C7 -156°, 0.38
4: C1-C2-C3-N4 10°; C2-C3-N4-C5 84°; C3-N4-C6-C7 48°, 0.70

C=CCN(C)/C=C\C#N

1: C1-C2-C3-N4 9°; C2-C3-N4-C5 77°; C3-N4-C6-C7 166°, 0.00
2: C1-C2-C3-N4 -114°; C2-C3-N4-C5 76°; C3-N4-C6-C7 -3°, 0.08
3: C1-C2-C3-N4 -3°; C2-C3-N4-C5 -85°; C3-N4-C6-C7 4°, 0.25
4: C1-C2-C3-N4 -120°; C2-C3-N4-C5 65°; C3-N4-C6-C7 165°, 0.27
5: C1-C2-C3-N4 122°; C2-C3-N4-C5 77°; C3-N4-C6-C7 -12°, 0.71

C=CCN(C)/C=C\C(F)F

1: C1-C2-C3-N4 9°; C2-C3-N4-C5 81°; C3-N4-C6-C7 1°; C6-C7-C8-F9 157°, 0.00
2: C1-C2-C3-N4 119°; C2-C3-N4-C5 -67°; C3-N4-C6-C7 -158°; C6-C7-C8-F9 156°, 0.47
3: C1-C2-C3-N4 11°; C2-C3-N4-C5 78°; C3-N4-C6-C7 165°; C6-C7-C8-F9 87°, 0.49
4: C1-C2-C3-N4 8°; C2-C3-N4-C5 77°; C3-N4-C6-C7 178°; C6-C7-C8-F9 -93°, 0.82
5: C1-C2-C3-N4 120°; C2-C3-N4-C5 77°; C3-N4-C6-C7 159°; C6-C7-C8-F9 86°, 1.32

C=CCN(C)/C=C/C(N)=O

1: C1-C2-C3-N4 10°; C2-C3-N4-C5 75°; C3-N4-C6-C7 167°; C6-C7-C8-N9 180°; C7-C8-N9-H21 -169°, 0.00
2: C1-C2-C3-N4 -120°; C2-C3-N4-C5 65°; C3-N4-C6-C7 161°; C6-C7-C8-N9 180°; C7-C8-N9-H21 -170°, 0.02
3: C1-C2-C3-N4 -119°; C2-C3-N4-C5 66°; C3-N4-C6-C7 160°; C6-C7-C8-N9 180°; C7-C8-N9-H21 -2°, 0.09
4: C1-C2-C3-N4 6°; C2-C3-N4-C5 87°; C3-N4-C6-C7 1°; C6-C7-C8-N9 -179°; C7-C8-N9-H21 18°, 0.45
5: C1-C2-C3-N4 118°; C2-C3-N4-C5 73°; C3-N4-C6-C7 159°; C6-C7-C8-N9 178°; C7-C8-N9-H21 170°, 1.00

C=CCN(C)/C=C/C1CC1

1: C1-C2-C3-N4 121°; C2-C3-N4-C5 -64°; C3-N4-C6-C7 -144°; C6-C7-C8-C9 144°, 0.00
2: C1-C2-C3-N4 -121°; C2-C3-N4-C5 64°; C3-N4-C6-C7 147°; C6-C7-C8-C9 105°, 0.28
3: C1-C2-C3-N4 -120°; C2-C3-N4-C5 64°; C3-N4-C6-C7 147°; C6-C7-C8-C9 -99°, 0.40
4: C1-C2-C3-N4 8°; C2-C3-N4-C5 74°; C3-N4-C6-C7 157°; C6-C7-C8-C9 105°, 0.60
5: C1-C2-C3-N4 9°; C2-C3-N4-C5 74°; C3-N4-C6-C7 158°; C6-C7-C8-C9 -30°, 0.79

C=CCN(C)/C=C\C1CC1

1: C1-C2-C3-N4 8°; C2-C3-N4-C5 86°; C3-N4-C6-C7 55°; C6-C7-C8-C9 -128°, 0.00
2: C1-C2-C3-N4 9°; C2-C3-N4-C5 80°; C3-N4-C6-C7 44°; C6-C7-C8-C9 48°, 0.97
3: C1-C2-C3-N4 -122°; C2-C3-N4-C5 70°; C3-N4-C6-C7 -23°; C6-C7-C8-C9 -148°, 1.07
4: C1-C2-C3-N4 120°; C2-C3-N4-C5 -66°; C3-N4-C6-C7 -159°; C6-C7-C8-C9 149°, 1.50
5: C1-C2-C3-N4 -8°; C2-C3-N4-C5 -73°; C3-N4-C6-C7 -166°; C6-C7-C8-C9 100°, 2.00